Tautomers, computed (isolated molecules, 298.15 K, ±0.7 kcal/mol)

| tautomer A | tautomer B | ΔH (A to B) (kcal/mol) | ΔG (A to B) (kcal/mol) | B at equilibrium (%) |
| --- | --- | --- | --- | --- |
| CC(=O)Oc1cccc(NC(=O)CC2CC2)c1 | C=C(O)Oc1cccc(NC(=O)CC2CC2)c1 | 26.3 | 26.9 | <1 |
| CC(=O)Oc1cccc(NC(=O)CC2CC2)c1 | CC(=O)Oc1cccc(N=C(O)CC2CC2)c1 | 10.6 | 10.6 | <1 |
| CC(=O)Oc1cccc(NC(=O)CC2CC2)c1 | C=C(O)Oc1cccc(N=C(O)CC2CC2)c1 | 34.8 | 35.6 | <1 |
| CC(=O)Oc1cccc(NC(=O)CC2CC2)c1 | C=C(O)Oc1cccc(NC(O)=CC2CC2)c1 | 47.6 | 48.1 | <1 |